## Calculated reaction energies (gas phase, 298.15 K, ±0.04 eV)

reaction,type,ΔH (eV)
O=C(O)CNc1cccc(Cc2ccccc2)c1 + O[N+](=O)[O-] = O=C(O)CNc1cccc(Cc2cccc([N+](=O)[O-])c2)c1 + O,nitration of the aromatic ring with nitric acid,-1.466
O=C(O)CNc1cccc(Cc2ccccc2)c1 + C = CCNc1cccc(Cc2ccccc2)c1 + O=CO,exchange of groups with methane,0.399
O=C(O)CNc1cccc(Cc2ccccc2)c1 + CO = COC(=O)CNc1cccc(Cc2ccccc2)c1 + O,esterification with methanol,-0.234
O=C(O)CNc1cccc(Cc2ccccc2)c1 + ClCl = O=C(O)CNc1cccc(C(Cl)c2ccccc2)c1 + Cl,chlorination of a saturated carbon,-1.198